Reaction enthalpies from bond strengths (calculated, gas phase, 298.15 K, bond dissociation enthalpies in kJ/mol, ±1.8 kJ/mol)

CC#CC(=N)CCN + [H][H] (hydrogen) -> CCN (ethylamine) + CC#CC=N: ΔH -11 kJ/mol
  broken: C-C in CC#CC(=N)CCN 368, H-H in [H][H] (hydrogen) 435
  formed: C-H in CCN (ethylamine) 426, C-H in CC#CC=N 388

C1=NCCO1 + ClCl (chlorine) -> ClC1COC=N1 + Cl (hydrogen chloride): ΔH -127 kJ/mol
  broken: C-H in C1=NCCO1 365, Cl-Cl in ClCl (chlorine) 242
  formed: C-Cl in ClC1COC=N1 303, H-Cl in Cl (hydrogen chloride) 431

CC#CCCBr + Cl (hydrogen chloride) -> ClCCBr + C#CC (propyne): ΔH 40 kJ/mol
  broken: C-C in CC#CCCBr 510, Cl-H in Cl (hydrogen chloride) 431
  formed: C-Cl in ClCCBr 343, C-H in C#CC (propyne) 558